Calculated electron affinities of radicals (isolated molecules, 298.15 K, machine-learned potential, ±0.5 kcal/mol):

radical: anion | electron affinity (kcal/mol)
ON=CN1CCC1[S]: ON=CN1CCC1[S-] | 62.4
[O]N=CN1CCCCC1: [O-]N=CN1CCCCC1 | 32.7
[O]N=CN1CCCNC1: [O-]N=CN1CCCNC1 | 39.6
ON=CN1CCC[N]C1: ON=CN1CCC[N-]C1 | 33.2
[O]N=CN1CCc2ccccc2C1: [O-]N=CN1CCc2ccccc2C1 | 36.9
[O]B(OC=NO)c1nnno1: [O-]B(OC=NO)c1nnno1 | 111.0
[O]N=COC1CCC1: [O-]N=COC1CCC1 | 37.6
[O]N=COCCc1nncs1: [O-]N=COCCc1nncs1 | 45.7
[O]N=CON(C=NO)c1ccccc1: [O-]N=CON(C=NO)c1ccccc1 | 49.5
[O]N=CN(OC=NO)c1ccccc1: [O-]N=CN(OC=NO)c1ccccc1 | 54.4
[O]N=COc1nnon1: [O-]N=COc1nnon1 | 58.3
[O]N=CSc1nn[nH]n1: [O-]N=CSc1nn[nH]n1 | 53.7
ON=CSC1=N[N]N=N1: ON=CSc1nn[n-]n1 | 95.1